Distorted molecules: calculated positions (Å) and forces (eV/Å, ±0.009); atoms in the order of the SMILES, hydrogens last

CP(C)/C=C/OCc1ccc(F)cc1:

Energy above the relaxed shape: 2.020 eV

atom x y z Fx Fy Fz
C1 1.825 1.790 -1.669 1.511 -1.947 0.303
P2 1.628 0.095 -2.503 1.796 -0.632 1.903
C3 0.499 0.466 -3.806 -0.847 3.313 1.739
C4 0.545 -0.746 -1.234 -0.771 6.511 -3.884
C5 0.810 -1.891 -0.813 -0.349 -4.758 3.848
O6 0.064 -2.594 0.140 2.298 -0.760 -0.802
C7 -1.099 -2.057 0.606 -1.737 2.898 -3.015
C8 -0.971 -0.824 1.479 1.411 -4.921 -2.134
C9 -1.788 0.183 1.434 -4.753 0.452 -2.748
C10 -1.696 1.180 2.309 -1.879 3.775 1.175
C11 -0.742 1.252 3.237 4.004 -4.045 -0.271
F12 -0.553 2.260 4.039 -0.192 1.029 0.839
C13 0.248 0.141 3.238 -0.906 2.720 1.464
C14 0.054 -0.888 2.332 3.167 0.722 3.141
H15 0.821 2.119 -1.491 -0.287 0.793 0.351
H16 2.422 1.564 -0.711 -1.119 0.594 -1.325
H17 2.446 2.432 -2.323 -0.632 -0.172 0.397
H18 0.233 -0.381 -4.289 -1.150 -2.531 -1.496
H19 1.017 1.111 -4.474 0.542 0.484 -0.794
H20 -0.353 1.081 -3.429 0.180 -0.729 -0.387
H21 -0.330 -0.123 -1.085 -0.240 -0.495 0.650
H22 1.706 -2.418 -0.988 0.724 -0.523 -0.438
H23 -1.622 -2.826 1.060 -0.926 -1.446 1.160
H24 -1.708 -1.748 -0.315 0.317 -0.339 1.096
H25 -2.698 0.134 0.749 1.429 0.219 0.767
H26 -2.412 1.984 2.296 -0.232 0.214 -0.136
H27 1.069 0.244 4.006 -0.900 -0.510 -1.126
H28 0.785 -1.698 2.356 -0.457 0.084 -0.273

O=C(CO)[C@H](O)c1ccc([N+](=O)[O-])cc1:

Energy above the relaxed shape: 9.316 eV

atom x y z Fx Fy Fz
O1 2.531 0.189 -2.228 3.977 2.654 -7.255
C2 2.130 -0.086 -1.191 -8.269 -6.420 -3.010
C3 2.543 0.419 -0.084 7.472 -1.726 11.066
O4 3.911 0.881 -0.256 -2.876 2.115 -3.128
C5 0.952 -1.075 -1.292 -2.243 1.411 3.104
O6 0.422 -1.141 -2.578 -0.851 -0.788 1.740
C7 -0.333 -0.477 -0.215 4.414 0.250 -10.915
C8 -0.357 -1.152 0.858 -9.429 5.377 0.582
C9 -1.496 -0.574 1.572 5.908 -6.246 8.672
C10 -2.075 0.541 1.461 -3.962 3.381 -3.683
N11 -3.185 0.942 2.307 -3.818 5.383 0.148
O12 -4.001 1.906 1.766 3.101 -3.692 1.288
O13 -3.373 0.649 3.483 1.249 -0.956 -1.424
C14 -2.073 0.989 0.126 -1.532 1.401 -6.190
C15 -1.248 0.454 -0.928 -0.038 -2.873 15.571
H16 1.850 0.807 0.624 -0.259 1.162 0.263
H17 2.972 -0.657 0.634 -2.054 2.228 -1.702
H18 3.681 1.086 -1.273 2.255 0.012 2.359
H19 1.239 -2.024 -0.792 -0.190 0.176 -0.790
H20 1.105 -0.900 -3.164 1.392 0.555 -1.186
H21 0.272 -1.613 1.357 5.721 -4.942 3.858
H22 -1.359 -0.781 2.746 -1.103 -0.613 -2.191
H23 -2.906 1.511 -0.405 0.543 0.419 1.671
H24 -1.116 0.573 -1.831 0.592 1.732 -8.852